Calculated geometry (gas phase, Å, at the energy minimum):

OCC[C@@H]1CCCNC1, C7H15NO:

24
OCC[C@@H]1CCCNC1 C7H15NO
O 1.0419 3.1036 -0.7192
C 0.1155 2.3659 -1.5033
C -0.8266 1.5172 -0.6676
C -0.1422 0.4459 0.1757
C 0.6404 -0.5627 -0.6647
C 1.2074 -1.6854 0.1993
C 0.1098 -2.3263 1.0315
N -0.5294 -1.3002 1.8453
C -1.1766 -0.2953 1.0140
H 1.6149 2.4817 -0.2677
H 0.6414 1.7493 -2.2376
H -0.4546 3.1111 -2.0545
H -1.5412 1.0363 -1.3434
H -1.3974 2.1795 -0.0123
H 0.5462 0.9221 0.8823
H 1.4467 -0.0723 -1.2134
H -0.0362 -0.9882 -1.4146
H 1.6888 -2.4385 -0.4259
H 1.9633 -1.2817 0.8759
H 0.5245 -3.0873 1.6915
H -0.6072 -2.8206 0.3560
H -1.2074 -1.7217 2.4645
H -1.9183 -0.7405 0.3288
H -1.7038 0.4082 1.6594

Rotational constants (GHz): 3.282, 0.902, 0.803

OCC[C@@H]1CCCOCO1, C7H14O3:

24
OCC[C@@H]1CCCOCO1 C7H14O3
O -1.9071 -1.6235 1.8011
C -2.2572 -0.2531 1.6397
C -1.8991 0.1564 0.2283
C -0.4449 -0.0851 -0.1427
C 0.5328 0.7280 0.6950
C 2.0009 0.4304 0.4047
C 2.3597 0.3904 -1.0716
O 1.7586 -0.7438 -1.6868
C 0.5208 -0.4795 -2.2825
O -0.3118 0.3298 -1.5069
H -2.1946 -1.9109 2.6683
H -3.3291 -0.1088 1.7965
H -1.7266 0.3640 2.3698
H -2.5216 -0.4014 -0.4721
H -2.1269 1.2166 0.0953
H -0.2212 -1.1511 -0.0598
H 0.3192 1.7826 0.4988
H 0.3436 0.5493 1.7549
H 2.6259 1.1767 0.9007
H 2.2686 -0.5414 0.8246
H 2.0584 1.3086 -1.5832
H 3.4350 0.2655 -1.1898
H 0.0773 -1.4625 -2.4587
H 0.6393 0.0627 -3.2238

Rotational constants (GHz): 2.386, 0.816, 0.725

OCC[C@@H]1CCCc2[nH]cnc2S1, C9H14N2OS:

27
OCC[C@@H]1CCCc2[nH]cnc2S1 C9H14N2OS
O -2.1662 1.0460 -1.9787
C -1.0191 1.8702 -1.9547
C 0.2218 1.1815 -1.3788
C 0.5493 1.5531 0.0645
C 1.8501 0.9196 0.5728
C 1.9873 -0.6040 0.5202
C 1.0897 -1.3819 1.4893
C -0.3445 -1.3801 1.0940
N -1.0641 -2.4900 0.7196
C -2.3183 -2.0787 0.3848
N -2.4487 -0.7798 0.5007
C -1.2206 -0.3388 0.9467
S -0.8637 1.3487 1.2000
H -2.4033 0.7916 -1.0794
H -0.8396 2.1346 -2.9952
H -1.2151 2.7981 -1.4064
H 1.1001 1.4358 -1.9801
H 0.0757 0.1044 -1.4755
H 0.6913 2.6374 0.1083
H 2.0169 1.2536 1.5992
H 2.6599 1.3405 -0.0308
H 1.8206 -0.9660 -0.4960
H 3.0248 -0.8386 0.7658
H 1.4421 -2.4126 1.5575
H 1.1839 -0.9478 2.4881
H -0.7260 -3.4351 0.7027
H -3.0844 -2.7615 0.0618

Rotational constants (GHz): 0.871, 0.762, 0.530